**Conformers, calculated (gas phase, atoms numbered as in the SMILES, hydrogens last, machine-learned potential, ±0.1 kcal/mol)**

CS[C@]1(C)CCC[C@H](F)C1

conformer: shape | energy above the lowest (kcal/mol)
- 1: C1-S2-C3-C4 -76°; S2 on C3 axial; C4 on C3 equatorial; F9 on C8 axial | 0.00
- 2: C1-S2-C3-C4 156°; S2 on C3 axial; C4 on C3 equatorial; F9 on C8 axial | 2.80
- 3: C1-S2-C3-C4 50° | 3.37
- 4: C1-S2-C3-C4 -72° | 3.48
- 5: C1-S2-C3-C4 68° | 3.96

CS[C@]1(C)CCC[C@@H](F)C1

- 1: C1-S2-C3-C4 -63°; S2 on C3 axial; C4 on C3 equatorial; F9 on C8 equatorial | 0.00
- 2: C1-S2-C3-C4 -60°; S2 on C3 equatorial; C4 on C3 axial; F9 on C8 axial | 1.29
- 3: C1-S2-C3-C4 174°; S2 on C3 equatorial; C4 on C3 axial; F9 on C8 axial | 1.41
- 4: C1-S2-C3-C4 -151°; S2 on C3 axial; C4 on C3 equatorial; F9 on C8 equatorial | 4.43
- 5: C1-S2-C3-C4 -52° | 5.42